## Bond lengths and angles (calculated, isolated molecules, atoms numbered as in the SMILES, hydrogens last)

### CN(C)[C@](O)(C#N)CC=O

bond: length (Å)
C1-N2: 1.462
N2-C3: 1.458
N2-C4: 1.446
C4-O5: 1.399
C4-C6: 1.508
C6#N7: 1.157
C4-C8: 1.530
C8-C9: 1.505
C9=O10: 1.210

angle: value (degrees)
C1-N2-C3: 109.8
C1-N2-C4: 111.8
C3-N2-C4: 113.7
N2-C4-O5: 106.7
N2-C4-C6: 110.5
N2-C4-C8: 110.8
O5-C4-C6: 109.7
O5-C4-C8: 110.8
C6-C4-C8: 108.3
C4-C6-N7: 175.6
C4-C8-C9: 114.2
C8-C9-O10: 124.9

### CC(=O)NC1=CCC[C@H]1CCl

bond: length (Å)
C1-C2: 1.509
C2=O3: 1.215
C2-N4: 1.370
N4-C5: 1.395
C5=C6: 1.340
C6-C7: 1.503
C7-C8: 1.538
C8-C9: 1.542
C9-C10: 1.522
C10-Cl11: 1.796
C9-C5: 1.512

angle: value (degrees)
C1-C2-O3: 122.8
C1-C2-N4: 114.2
O3-C2-N4: 123.1
C2-N4-C5: 126.0
N4-C5-C6: 129.1
N4-C5-C9: 118.3
C6-C5-C9: 112.6
C5-C6-C7: 111.0
C6-C7-C8: 103.4
C7-C8-C9: 105.9
C8-C9-C10: 110.3
C8-C9-C5: 102.0
C10-C9-C5: 113.5
C9-C10-Cl11: 112.7

### C#CC[C@H](C=C)OC(C)=O

bond: length (Å)
C1#C2: 1.205
C2-C3: 1.460
C3-C4: 1.534
C4-C5: 1.495
C5=C6: 1.330
C4-O7: 1.433
O7-C8: 1.349
C8-C9: 1.499
C8=O10: 1.203

angle: value (degrees)
C1-C2-C3: 178.1
C2-C3-C4: 111.6
C3-C4-C5: 112.2
C3-C4-O7: 108.7
C5-C4-O7: 108.5
C4-C5-C6: 125.4
C4-O7-C8: 116.1
O7-C8-C9: 110.6
O7-C8-O10: 123.7
C9-C8-O10: 125.6

### CC(C)NC(=S)N[Si](C)(C)C

bond: length (Å)
C1-C2: 1.519
C2-C3: 1.521
C2-N4: 1.457
N4-C5: 1.349
C5=S6: 1.671
C5-N7: 1.362
N7-Si8: 1.767
Si8-C9: 1.857
Si8-C10: 1.869
Si8-C11: 1.857

angle: value (degrees)
C1-C2-C3: 112.0
C1-C2-N4: 108.6
C3-C2-N4: 111.2
C2-N4-C5: 124.8
N4-C5-S6: 123.1
N4-C5-N7: 115.6
S6-C5-N7: 121.3
C5-N7-Si8: 127.1
N7-Si8-C9: 111.9
N7-Si8-C10: 101.1
N7-Si8-C11: 112.0
C9-Si8-C10: 109.5
C9-Si8-C11: 112.3
C10-Si8-C11: 109.5

### C#CCS(=O)(=O)c1cc(Br)c(O)cc1O

bond: length (Å)
C1#C2: 1.204
C2-C3: 1.450
C3-S4: 1.795
S4=O5: 1.442
S4=O6: 1.429
S4-C7: 1.743
C7:C8: 1.397
C8:C9: 1.376
C9-Br10: 1.887
C9:C11: 1.404
C11-O12: 1.344
C11:C13: 1.385
C13:C14: 1.392
C14-O15: 1.338
C14:C7: 1.408

angle: value (degrees)
C1-C2-C3: 177.2
C2-C3-S4: 112.0
C3-S4-O5: 107.2
C3-S4-O6: 105.9
C3-S4-C7: 104.5
O5-S4-O6: 120.3
O5-S4-C7: 107.8
O6-S4-C7: 110.0
S4-C7-C8: 117.3
S4-C7-C14: 122.3
C8-C7-C14: 120.4
C7-C8-C9: 119.9
C8-C9-Br10: 120.7
C8-C9-C11: 120.3

### CO[C@H]1CCC[C@H]1C=O

bond: length (Å)
C1-O2: 1.410
O2-C3: 1.419
C3-C4: 1.525
C4-C5: 1.535
C5-C6: 1.548
C6-C7: 1.540
C7-C8: 1.504
C8=O9: 1.208
C7-C3: 1.531

angle: value (degrees)
C1-O2-C3: 112.9
O2-C3-C4: 112.0
O2-C3-C7: 107.1
C4-C3-C7: 102.3
C3-C4-C5: 103.8
C4-C5-C6: 105.4
C5-C6-C7: 105.9
C6-C7-C8: 113.6
C6-C7-C3: 103.8
C8-C7-C3: 112.6
C7-C8-O9: 123.7